Computed electron affinities of radicals (gas phase, 298.15 K, ±0.5 kcal/mol):

radical: anion, electron affinity (kcal/mol)
- [O]CCc1ccon1: [O-]CCc1ccon1, 53.0
- [O]CCCCCCCO: [O-]CCCCCCCO, 62.5
- CC(Br)C[CH]C(N)=O: CC(Br)C[CH-]C(N)=O, 43.0
- CC(Br)CCC([NH])=O: CC(Br)CCC([NH-])=O, 71.8